## Calculated conformers (isolated molecules, atoms numbered as in the SMILES, hydrogens last, from a machine-learned potential, ±0.1 kcal/mol)

### C=C[C@@H](N/C=C\c1ccc(Cl)cc1)SC

conformer  shape                                                                                        energy above the lowest (kcal/mol)
1          C1-C2-C3-N4 -17°; C2-C3-N4-C5 -173°; C3-N4-C5-C6 155°; C5-C6-C7-C8 33°; C2-C3-S14-C15 -64°   0.00
2          C1-C2-C3-N4 -15°; C2-C3-N4-C5 -71°; C3-N4-C5-C6 -155°; C5-C6-C7-C8 150°; C2-C3-S14-C15 -59°  0.39
3          C1-C2-C3-N4 119°; C2-C3-N4-C5 -69°; C3-N4-C5-C6 156°; C5-C6-C7-C8 32°; C2-C3-S14-C15 174°    1.08
4          C1-C2-C3-N4 -19°; C2-C3-N4-C5 -175°; C3-N4-C5-C6 153°; C5-C6-C7-C8 138°; C2-C3-S14-C15 -66°  1.12

### COc1ccc([C@@H]2C[N@]2CC(=O)O)cc1

conformer  shape                                                                                                                               energy above the lowest (kcal/mol)
1          C1-O2-C3-C4 179°; C5-C6-C7-C8 -34°; C8-N9-C10-C11 -166°; N9-C10-C11-O12 165°; C10-C11-O13-H26 1°; hydrogen bond O13-H···N9 1.93 Å   0.00
2          C1-O2-C3-C4 -179°; C5-C6-C7-C8 148°; C8-N9-C10-C11 -167°; N9-C10-C11-O12 167°; C10-C11-O13-H26 0°; hydrogen bond O13-H···N9 1.93 Å  0.24
3          C1-O2-C3-C4 0°; C5-C6-C7-C8 -23°; C8-N9-C10-C11 107°; N9-C10-C11-O12 -165°; C10-C11-O13-H26 -3°; hydrogen bond O13-H···N9 1.93 Å    0.61
4          C1-O2-C3-C4 -1°; C5-C6-C7-C8 155°; C8-N9-C10-C11 108°; N9-C10-C11-O12 -167°; C10-C11-O13-H26 -3°; hydrogen bond O13-H···N9 1.92 Å   0.72
5          C1-O2-C3-C4 179°; C5-C6-C7-C8 156°; C8-N9-C10-C11 -159°; N9-C10-C11-O12 12°; C10-C11-O13-H26 -178°                                  1.39

### CC(C)/C=C/Cc1ccc(C#N)cc1

conformer  shape                                                    energy above the lowest (kcal/mol)
1          C1-C2-C4-C5 -116°; C4-C5-C6-C7 -116°; C5-C6-C7-C8 -123°  0.00
2          C1-C2-C4-C5 -119°; C4-C5-C6-C7 0°; C5-C6-C7-C8 89°       0.03
3          C1-C2-C4-C5 122°; C4-C5-C6-C7 117°; C5-C6-C7-C8 -53°     0.25
4          C1-C2-C4-C5 124°; C4-C5-C6-C7 118°; C5-C6-C7-C8 -68°     0.31
5          C1-C2-C4-C5 3°; C4-C5-C6-C7 2°; C5-C6-C7-C8 89°          0.41

### CC(C)/C=C\Cc1ccc(C#N)cc1

conformer  shape                                                 energy above the lowest (kcal/mol)
1          C1-C2-C4-C5 115°; C4-C5-C6-C7 111°; C5-C6-C7-C8 -54°  0.00
2          C1-C2-C4-C5 120°; C4-C5-C6-C7 111°; C5-C6-C7-C8 -71°  0.10
3          C1-C2-C4-C5 129°; C4-C5-C6-C7 100°; C5-C6-C7-C8 83°   0.38
4          C1-C2-C4-C5 130°; C4-C5-C6-C7 68°; C5-C6-C7-C8 48°    0.56
5          C1-C2-C4-C5 127°; C4-C5-C6-C7 68°; C5-C6-C7-C8 43°    0.58

### O=C(O)OC1CCCC1

conformer  shape                                                 energy above the lowest (kcal/mol)
1          O1-C2-O3-H10 0°; O1-C2-O4-C5 1°; C2-O4-C5-C6 79°      0.00
2          O1-C2-O3-H10 0°; O1-C2-O4-C5 1°; C2-O4-C5-C6 -167°    0.04
3          O1-C2-O3-H10 0°; O1-C2-O4-C5 -1°; C2-O4-C5-C6 166°    0.94
4          O1-C2-O3-H10 179°; O1-C2-O4-C5 1°; C2-O4-C5-C6 -168°  1.41
5          O1-C2-O3-H10 179°; O1-C2-O4-C5 1°; C2-O4-C5-C6 -167°  1.44

### C=CC[C@@H](O)/C=C/C(=O)B(O)O

conformer  shape                                                                                                                      energy above the lowest (kcal/mol)
1          C1-C2-C3-C4 119°; C2-C3-C4-O5 171°; C3-C4-O5-H19 180°; C3-C4-C6-C7 -113°; C6-C7-C8-O9 3°; hydrogen bond O12-H···O9 2.25 Å  0.00
2          C1-C2-C3-C4 -116°; C2-C3-C4-O5 176°; C3-C4-O5-H19 178°; C3-C4-C6-C7 119°; C6-C7-C8-O9 4°; hydrogen bond O12-H···O9 2.26 Å  0.13
3          C1-C2-C3-C4 116°; C2-C3-C4-O5 170°; C3-C4-O5-H19 176°; C3-C4-C6-C7 116°; C6-C7-C8-O9 -3°; hydrogen bond O12-H···O9 2.25 Å  0.22
4          C1-C2-C3-C4 120°; C2-C3-C4-O5 63°; C3-C4-O5-H19 177°; C3-C4-C6-C7 122°; C6-C7-C8-O9 3°                                     7.84
5          C1-C2-C3-C4 102°; C2-C3-C4-O5 -62°; C3-C4-O5-H19 47°; C3-C4-C6-C7 109°; C6-C7-C8-O9 6°                                     7.96